Vibrations of CC(=O)C[Si@@](C)(CO)c1nncnc1C=O, C9H13N3O3Si, calculated (gas phase, harmonic)

Harmonic vibrations (cm^-1): 31, 45, 62, 72, 99, 120, 124, 140, 147, 156, 161, 168, 185, 193, 206, 269, 285, 309, 361, 399, 414, 474, 502, 505, 580, 603, 662, 674, 684, 709, 724, 731, 795, 809, 828, 840, 861, 910, 965, 976, 994, 1019, 1026, 1056, 1119, 1163, 1163, 1170, 1180, 1270, 1287, 1290, 1302, 1321, 1388, 1393, 1431, 1433, 1435, 1464, 1465, 1470, 1474, 1486, 1530, 1581, 1748, 1761, 2990, 3004, 3017, 3035, 3043, 3054, 3100, 3115, 3116, 3136, 3161, 3212, 3737
Zero-point energy: 574 kJ/mol
Entropy at 298.15 K (vibrations below 60 cm^-1 counted as 60): 568.8 J/(mol K)
Rotational constants (GHz): 0.558, 0.497, 0.354